# Bonds broken and formed (computed, gas phase, 298.15 K, bond dissociation enthalpies in kJ/mol, machine-learned potential, ±2 kJ/mol)

ON1CCN(S)CC1 + hydrogen, [H][H] → ON1CCNCC1 + hydrogen sulfide, S
Broken: N-S in ON1CCN(S)CC1 262, H-H in hydrogen, [H][H] 435
Formed: N-H in ON1CCNCC1 397, S-H in hydrogen sulfide, S 380
ΔH = 697 - 777 = -80 kJ/mol

O[SiH2]CC(F)(F)F + hydrogen chloride, Cl → O[SiH2]CCl + fluoroform, FC(F)F
Broken: C-C in O[SiH2]CC(F)(F)F 416, Cl-H in hydrogen chloride, Cl 431
Formed: C-Cl in O[SiH2]CCl 339, C-H in fluoroform, FC(F)F 446
ΔH = 847 - 785 = 62 kJ/mol

C#CCC(C)(C)F + chloromethane, CCl → CCC(C)(C)F + chloroacetylene, C#CCl
Broken: C-C in C#CCC(C)(C)F 531, C-Cl in chloromethane, CCl 350
Formed: C-C in CCC(C)(C)F 380, C-Cl in chloroacetylene, C#CCl 459
ΔH = 881 - 839 = 42 kJ/mol

C#CC1CCC(F)C1 + chloromethane, CCl → CC1CCC(F)C1 + chloroacetylene, C#CCl
Broken: C-C in C#CC1CCC(F)C1 509, C-Cl in chloromethane, CCl 350
Formed: C-C in CC1CCC(F)C1 363, C-Cl in chloroacetylene, C#CCl 459
ΔH = 859 - 822 = 37 kJ/mol

C=CCCC(=O)NO + hydrogen fluoride, F → O=C(CF)NO + propene, C=CC
Broken: C-C in C=CCCC(=O)NO 299, F-H in hydrogen fluoride, F 570
Formed: C-F in O=C(CF)NO 445, C-H in propene, C=CC 366
ΔH = 869 - 811 = 58 kJ/mol